Reaction energies, calculated (gas phase, 298.15 K, from a machine-learned potential, ±0.03 eV)

{"reaction": "CC(C)(C)c1cc(S(C)(=O)=O)cnc1Cl + Cl (hydrogen chloride) -> CC(C)(C)c1cncc(S(C)(=O)=O)c1 + ClCl (chlorine)", "type": "reverse of the chlorination of the aromatic ring", "reaction_enthalpy_ev": 1.171}
{"reaction": "CC(C)C (isobutane) + Cc1cncc(S(C)(=O)=O)c1 -> CC(C)(C)c1cncc(S(C)(=O)=O)c1 + C (methane)", "type": "reverse of the exchange of groups with methane", "reaction_enthalpy_ev": -0.149}
{"reaction": "CC(C)(C)c1cnc([N+](=O)[O-])c(S(C)(=O)=O)c1 + O (water) -> CC(C)(C)c1cncc(S(C)(=O)=O)c1 + O[N+](=O)[O-] (nitric acid)", "type": "reverse of the nitration of the aromatic ring with nitric acid", "reaction_enthalpy_ev": 1.043}
{"reaction": "CC(C)(C)c1cncc(S(=O)(=O)CCl)c1 + Cl (hydrogen chloride) -> CC(C)(C)c1cncc(S(C)(=O)=O)c1 + ClCl (chlorine)", "type": "reverse of the chlorination of a saturated carbon", "reaction_enthalpy_ev": 1.015}
{"reaction": "CC(C)(CCl)c1cncc(S(C)(=O)=O)c1 + Cl (hydrogen chloride) -> CC(C)(C)c1cncc(S(C)(=O)=O)c1 + ClCl (chlorine)", "type": "reverse of the chlorination of a saturated carbon", "reaction_enthalpy_ev": 1.229}
{"reaction": "CC(C)(C)c1cncc(S(C)(=O)=O)c1Cl + Cl (hydrogen chloride) -> CC(C)(C)c1cncc(S(C)(=O)=O)c1 + ClCl (chlorine)", "type": "reverse of the chlorination of the aromatic ring", "reaction_enthalpy_ev": 0.929}
{"reaction": "CC(C)(C)c1cc(S(C)(=O)=O)cnc1[N+](=O)[O-] + O (water) -> CC(C)(C)c1cncc(S(C)(=O)=O)c1 + O[N+](=O)[O-] (nitric acid)", "type": "reverse of the nitration of the aromatic ring with nitric acid", "reaction_enthalpy_ev": 0.991}
{"reaction": "CC(C)(C)c1cc(S)cnc1Cl + Cl (hydrogen chloride) -> CC(C)(C)c1cncc(S)c1 + ClCl (chlorine)", "type": "reverse of the chlorination of the aromatic ring", "reaction_enthalpy_ev": 1.185}
{"reaction": "CC (ethane) + CC(C)c1cncc(S)c1 -> CC(C)(C)c1cncc(S)c1 + C (methane)", "type": "reverse of the exchange of groups with methane", "reaction_enthalpy_ev": -0.158}
{"reaction": "CC(C)(CCl)c1cncc(S)c1 + Cl (hydrogen chloride) -> CC(C)(C)c1cncc(S)c1 + ClCl (chlorine)", "type": "reverse of the chlorination of a saturated carbon", "reaction_enthalpy_ev": 1.222}
{"reaction": "CC(C)(C)c1cncc(S)c1Cl + Cl (hydrogen chloride) -> CC(C)(C)c1cncc(S)c1 + ClCl (chlorine)", "type": "reverse of the chlorination of the aromatic ring", "reaction_enthalpy_ev": 1.091}
{"reaction": "CC(C)(C)c1cc(S)cnc1[N+](=O)[O-] + O (water) -> CC(C)(C)c1cncc(S)c1 + O[N+](=O)[O-] (nitric acid)", "type": "reverse of the nitration of the aromatic ring with nitric acid", "reaction_enthalpy_ev": 1.051}
{"reaction": "CC(C)(C)c1cnc([N+](=O)[O-])c(S)c1 + O (water) -> CC(C)(C)c1cncc(S)c1 + O[N+](=O)[O-] (nitric acid)", "type": "reverse of the nitration of the aromatic ring with nitric acid", "reaction_enthalpy_ev": 1.185}